## Bonds broken and formed (calculated, isolated molecules, 298.15 K, bond dissociation enthalpies in kJ/mol, ±3 kJ/mol)

CC(C)c1ccc2ccc(C=O)nc2c1 + hydrogen sulfide (S) -> O=Cc1ccc2ccc(S)cc2n1 + propane (CCC)
Broken: C-C in CC(C)c1ccc2ccc(C=O)nc2c1 425.5, S-H in hydrogen sulfide (S) 380.5
Formed: C-S in O=Cc1ccc2ccc(S)cc2n1 368.9, C-H in propane (CCC) 411.8
ΔH = 806.0 - 780.7 = 25.3 kJ/mol

CC(C)c1ccc2ccc(N)cc2n1 + chloromethane (CCl) -> ethane (CC) + CC(Cl)c1ccc2ccc(N)cc2n1
Broken: C-C in CC(C)c1ccc2ccc(N)cc2n1 320.0, C-Cl in chloromethane (CCl) 349.7
Formed: C-C in ethane (CC) 376.5, C-Cl in CC(Cl)c1ccc2ccc(N)cc2n1 301.9
ΔH = 669.7 - 678.4 = -8.7 kJ/mol

CC(C)c1ccc2ccc(O)cc2n1 + hydrogen chloride (Cl) -> CC(C)(Cl)c1ccc2ccc(O)cc2n1 + hydrogen ([H][H])
Broken: C-H in CC(C)c1ccc2ccc(O)cc2n1 359.9, Cl-H in hydrogen chloride (Cl) 431.1
Formed: C-Cl in CC(C)(Cl)c1ccc2ccc(O)cc2n1 302.6, H-H in hydrogen ([H][H]) 435.4
ΔH = 791.0 - 738.0 = 53.0 kJ/mol

CC(C)c1ccc2ccc(S(C)(=O)=O)nc2c1 + water (O) -> CS(=O)(=O)O + CC(C)c1ccc2cccnc2c1
Broken: S-C in CC(C)c1ccc2ccc(S(C)(=O)=O)nc2c1 317.1, O-H in water (O) 496.4
Formed: S-O in CS(=O)(=O)O 378.3, C-H in CC(C)c1ccc2cccnc2c1 443.6
ΔH = 813.5 - 821.9 = -8.4 kJ/mol

CC(C)c1ccc2ccc(S)cc2n1 + hydrogen fluoride (F) -> CC(C)F + Sc1ccc2cccnc2c1
Broken: C-C in CC(C)c1ccc2ccc(S)cc2n1 405.9, F-H in hydrogen fluoride (F) 570.3
Formed: C-F in CC(C)F 482.4, C-H in Sc1ccc2cccnc2c1 444.3
ΔH = 976.2 - 926.7 = 49.5 kJ/mol